Reaction thermochemistry (calculated, gas phase, 298.15 K, from a machine-learned potential, ±0.7 kcal/mol)

| reaction | type | heat of reaction (kcal/mol) | ΔG (kcal/mol) |
| --- | --- | --- | --- |
| CS(=O)(=O)C1CCC(C=O)CC1 + C ⇌ C=O + CC1CCC(S(C)(=O)=O)CC1 | exchange of groups with methane | 9.6 | 8.6 |
| CS(=O)(=O)C1CCC(C=O)CC1 + C#N ⇌ CS(=O)(=O)C1CCC(C(O)C#N)CC1 | addition of hydrogen cyanide to the carbonyl group | -14.0 | -2.7 |
| CS(=O)(=O)C1CCC([N+](=O)[O-])CC1 + ClCl ⇌ O=[N+]([O-])C1CCC(S(=O)(=O)CCl)CC1 + Cl | chlorination of a saturated carbon | -23.2 | -22.4 |
| CS(=O)(=O)C1CCC([N+](=O)[O-])CC1 + ClCl ⇌ CS(=O)(=O)C1(Cl)CCC([N+](=O)[O-])CC1 + Cl | chlorination of a saturated carbon | -28.4 | -27.3 |
| CSC1CCC(C(C)=O)CC1 + ClCl ⇌ CSC1(Cl)CCC(C(C)=O)CC1 + Cl | chlorination of a saturated carbon | -31.5 | -30.1 |
| CSC1CCC(C(C)=O)CC1 + ClCl ⇌ CC(=O)C1CCC(SCCl)CC1 + Cl | chlorination of a saturated carbon | -27.6 | -26.6 |
| CSC1CCC(N)CC1 + ClCl ⇌ CSC1CCC(N)C(Cl)C1 + Cl | chlorination of a saturated carbon | -32.0 | -31.2 |
| CSC1CCC(N)CC1 + OO ⇌ CS(=O)C1CCC(N)CC1 + O | oxidation of the sulfur atom with hydrogen peroxide | -52.3 | -50.6 |
| CSC1CCC(S)CC1 + ClCl ⇌ CSC1(Cl)CCC(S)CC1 + Cl | chlorination of a saturated carbon | -32.0 | -30.8 |
| CSC1CCC(S)CC1 + OO ⇌ CS(=O)C1CCC(S)CC1 + O | oxidation of the sulfur atom with hydrogen peroxide | -52.4 | -50.8 |
| ClC1CCC(C2CC2)CC1 + [H][H] ⇌ CCCC1CCC(Cl)CC1 | opening of the three-membered ring with hydrogen | -35.0 | -27.2 |
| ClC1CCC(C2CC2)CC1 + ClCl ⇌ ClC1CCC(C2(Cl)CC2)CC1 + Cl | chlorination of a saturated carbon | -30.4 | -29.5 |
| ClC1CCC(Cc2ccccc2)CC1 + ClCl ⇌ Clc1cccc(CC2CCC(Cl)CC2)c1 + Cl | chlorination of the aromatic ring | -29.6 | -28.8 |
| ClC1CCC(Cc2ccccc2)CC1 + O ⇌ OC1CCC(Cc2ccccc2)CC1 + Cl | exchange of chlorine for hydroxyl | 6.0 | 6.3 |
| FC(F)(F)C1CCC(C2CC2)CC1 + [H][H] ⇌ CC(C)C1CCC(C(F)(F)F)CC1 | opening of the three-membered ring with hydrogen | -35.6 | -27.6 |
| FC(F)(F)C1CCC(C2CC2)CC1 + C ⇌ CC1CCC(C2CC2)CC1 + FC(F)F | exchange of groups with methane | 10.0 | 8.2 |
| FC(F)(F)C1CCC(Cc2ccccc2)CC1 + ClCl ⇌ FC(F)(F)C1CCC(Cc2ccc(Cl)cc2)CC1 + Cl | chlorination of the aromatic ring | -27.9 | -26.9 |
| FC(F)(F)C1CCC(Cc2ccccc2)CC1 + ClCl ⇌ FC(F)(F)C1CCC(Cc2ccccc2Cl)CC1 + Cl | chlorination of the aromatic ring | -29.6 | -28.7 |
| FC(F)(F)C1CCC(c2ccccc2)CC1 + C ⇌ CC1CCC(c2ccccc2)CC1 + FC(F)F | exchange of groups with methane | 9.7 | 7.7 |
| FC(F)(F)C1CCC(c2ccccc2)CC1 + O[N+](=O)[O-] ⇌ O=[N+]([O-])c1ccc(C2CCC(C(F)(F)F)CC2)cc1 + O | nitration of the aromatic ring with nitric acid | -30.8 | -29.1 |